## Reaction energies (computed, gas phase, 298.15 K, ±2 kJ/mol)

reaction	type	ΔH (kJ/mol)
CC(C)(CF)C1CC1 + methane, C -> tert-butylcyclopropane, CC(C)(C)C1CC1 + fluoromethane, CF	exchange of groups with methane	25.4
CC(C)(CF)C1CC1 + chlorine, ClCl -> CC(C)(CF)C1(Cl)CC1 + hydrogen chloride, Cl	chlorination of a saturated carbon	-122.1
CC(C)(CF)C1CC1 + hydrogen, [H][H] -> CCCC(C)(C)CF	opening of the three-membered ring with hydrogen	-151.4
CC(C)(CF)C1CC1 + chlorine, ClCl -> CC(C)(CF)C1CC1Cl + hydrogen chloride, Cl	chlorination of a saturated carbon	-118.5